Geometry and vibrations (calculated, isolated molecules, Å, at the energy minimum)

CC(=O)N[C@H]1CCCC[C@@H]2C[C@H]([C@H](C)CC=O)CCCC[C@H]2C1, C20H35NO2

Frequencies (harmonic, cm-1): 20, 29, 44, 48, 54, 64, 65, 79, 103, 116, 141, 144, 174, 186, 193, 210, 227, 234, 244, 263, 284, 297, 301, 325, 346, 363, 382, 392, 407, 431, 436, 461, 477, 491, 505, 539, 549, 577, 590, 627, 651, 690, 715, 735, 776, 800, 822, 831, 846, 863, 870, 876, 909, 918, 943, 949, 952, 967, 973, 988, 993, 1004, 1018, 1020, 1037, 1050, 1059, 1069, 1088, 1097, 1103, 1114, 1128, 1130, 1143, 1145, 1154, 1164, 1181, 1186, 1193, 1218, 1241, 1250, 1257, 1262, 1266, 1275, 1282, 1292, 1295, 1309, 1321, 1323, 1330, 1342, 1349, 1353, 1370, 1372, 1376, 1379, 1386, 1391, 1394, 1399, 1401, 1404, 1410, 1410, 1413, 1415, 1417, 1420, 1426, 1453, 1479, 1484, 1486, 1489, 1490, 1493, 1494, 1499, 1503, 1506, 1506, 1513, 1517, 1533, 1544, 1740, 1780, 2915, 2978, 3009, 3011, 3014, 3015, 3018, 3022, 3027, 3031, 3033, 3036, 3037, 3038, 3043, 3048, 3051, 3052, 3053, 3055, 3056, 3060, 3063, 3066, 3066, 3070, 3073, 3092, 3093, 3096, 3099, 3120, 3137, 3149, 3648
Zero-point energy: 331.9 kcal/mol
Entropy at 298.15 K (vibrations below 60 cm^-1 counted as 60): 691.5 J/(mol K)
Rotational constants (GHz): 0.621, 0.103, 0.097

58
C20H35NO2
H 0.66 -0.35 0.97
H -0.46 0.22 3.29
C 2.31 -2.21 0.82
H -0.04 2.54 3.00
C -1.01 2.91 1.14
C -0.21 1.55 -0.88
C -1.35 2.35 -0.24
C -1.19 5.78 -2.06
C -1.85 3.49 -1.15
H -1.29 -0.23 -1.34
H 0.75 1.85 -0.44
H 3.04 -2.89 1.26
H 0.78 -6.76 0.46
C -1.06 0.73 2.54
H -1.75 -1.18 1.97
C -0.73 4.41 -1.63
H 1.01 -7.16 2.18
H -2.28 0.05 0.87
O -2.33 6.18 -1.99
H -2.54 4.10 -0.56
H 3.71 -2.04 -0.76
H -2.01 2.30 -2.96
H 2.42 -1.27 1.36
C -2.63 2.96 -2.35
C 0.77 -0.53 -1.84
C -0.21 -2.20 0.34
H -0.39 3.80 1.02
H -1.98 1.04 3.04
H 0.48 -4.60 0.05
C -1.42 -0.28 1.45
H -0.08 -2.48 -0.71
C -0.29 1.98 2.11
H -0.40 6.43 -2.46
H 0.48 -1.50 -2.24
H -1.94 3.26 1.61
H 0.75 -2.69 2.20
H 2.88 -0.47 -2.13
H 0.79 0.13 -2.70
H -3.50 2.38 -2.01
O 2.05 -4.79 2.77
H 2.24 -2.81 -1.26
H -2.21 1.69 -0.14
H 2.41 -6.96 1.13
C 1.49 -5.14 1.74
H -0.18 3.98 -2.47
C -0.27 -0.67 0.49
C 2.63 -1.99 -0.66
C 1.40 -6.59 1.34
H -0.14 1.84 -1.93
C 2.20 -0.65 -1.29
C 0.93 -2.82 1.13
H 0.02 4.59 -0.85
C -0.32 0.02 -0.89
H 2.40 0.16 -0.58
H -2.99 3.77 -2.98
N 0.93 -4.25 0.88
H 0.67 1.68 1.68
H -1.15 -2.65 0.66

CCc1cccc(C(N)=O)c1, C9H11NO

Frequencies (harmonic, cm-1): 26, 55, 125, 158, 173, 236, 307, 342, 382, 391, 416, 498, 505, 549, 599, 627, 708, 722, 762, 792, 822, 878, 928, 944, 995, 996, 1018, 1071, 1093, 1102, 1123, 1139, 1189, 1242, 1273, 1330, 1344, 1358, 1381, 1413, 1477, 1496, 1504, 1514, 1523, 1625, 1634, 1658, 1757, 3038, 3046, 3087, 3119, 3121, 3171, 3186, 3190, 3203, 3597, 3728
Zero-point energy: 115.4 kcal/mol
Entropy at 298.15 K (vibrations below 60 cm^-1 counted as 60): 421.6 J/(mol K)
Rotational constants (GHz): 2.027, 0.709, 0.551

22
C9H11NO
H 3.00 -1.67 -0.16
O -2.79 -0.43 -1.71
H -1.07 -1.40 -0.18
H -4.08 1.65 -1.64
H 1.86 -1.54 2.07
H 0.50 -2.44 1.43
C -1.11 0.71 -0.49
H 2.26 0.79 1.40
C -0.54 -0.47 -0.01
H -0.85 2.84 -0.70
H 2.64 -3.29 0.46
C 0.77 1.95 0.38
C 0.67 -0.46 0.68
C 1.32 0.77 0.87
C 2.20 -2.36 0.10
H 1.63 -2.58 -0.80
C 1.29 -1.74 1.17
H -2.99 2.49 -0.62
C -0.44 1.92 -0.30
N -3.15 1.76 -1.28
H 1.29 2.88 0.52
C -2.41 0.61 -1.21

NNC(=S)Nc1ccc(F)cc1, C7H8FN3S

Frequencies (harmonic, cm-1): 32, 38, 82, 154, 180, 190, 258, 284, 332, 375, 425, 435, 462, 488, 514, 551, 622, 637, 655, 716, 793, 798, 830, 860, 878, 960, 978, 1025, 1033, 1112, 1174, 1227, 1233, 1262, 1281, 1314, 1324, 1372, 1388, 1448, 1519, 1542, 1556, 1644, 1661, 1712, 3197, 3204, 3220, 3221, 3447, 3526, 3614, 3632
Zero-point energy: 94.9 kcal/mol
Entropy at 298.15 K (vibrations below 60 cm^-1 counted as 60): 443.3 J/(mol K)
Rotational constants (GHz): 2.193, 0.367, 0.336

20
C7H8FN3S
H 2.24 0.05 -0.99
C 1.92 -0.32 0.94
C -1.48 1.38 -1.99
C -2.11 -0.72 -0.96
N 1.27 -0.45 3.26
H 2.11 0.10 3.40
H 0.57 1.97 -1.70
H -0.54 -1.78 0.03
C -2.42 0.41 -1.70
C 0.15 0.08 -0.77
C -0.81 -0.89 -0.51
F -3.67 0.57 -2.15
H -1.76 2.25 -2.56
C -0.18 1.21 -1.50
N 1.49 -0.09 -0.33
H -2.88 -1.46 -0.78
N 0.96 -0.38 1.89
H 1.55 -1.41 3.45
H 0.05 -0.01 1.69
S 3.54 -0.51 1.27

C[S@](=O)/C=C/[C@H]1C[C@@H]1Oc1ccccc1, C12H14O2S

Frequencies (harmonic, cm-1): 26, 38, 44, 72, 94, 130, 158, 221, 229, 248, 267, 330, 342, 372, 398, 412, 421, 502, 519, 538, 607, 623, 694, 704, 747, 766, 779, 801, 837, 856, 896, 905, 926, 950, 974, 980, 994, 998, 1011, 1016, 1045, 1060, 1084, 1102, 1114, 1117, 1158, 1170, 1191, 1195, 1218, 1240, 1280, 1310, 1328, 1330, 1344, 1358, 1425, 1454, 1471, 1491, 1494, 1532, 1638, 1651, 1678, 3042, 3136, 3141, 3150, 3153, 3159, 3173, 3176, 3184, 3191, 3204, 3212, 3218, 3251
Zero-point energy: 146.2 kcal/mol
Entropy at 298.15 K (vibrations below 60 cm^-1 counted as 60): 510.1 J/(mol K)
Rotational constants (GHz): 1.034, 0.232, 0.202

29
C12H14O2S
H -2.88 -2.19 2.63
C 1.26 0.76 -1.95
H 0.32 0.78 -2.49
H 0.64 -3.33 -0.09
H -4.58 -0.47 3.19
C 1.54 -0.10 -0.97
C -2.20 1.53 1.86
H 3.17 0.48 -3.98
O -0.63 -1.79 1.55
C 2.76 1.48 -4.03
C 1.20 -2.43 0.09
C 0.64 -1.14 -0.49
C -1.50 -0.77 1.82
H -0.32 -1.24 -0.99
C -1.24 0.57 1.54
C 0.59 -1.43 0.99
H 2.52 -0.00 -0.49
H 1.83 1.50 -4.60
C -3.65 -0.17 2.73
S 2.44 2.03 -2.35
C -3.40 1.17 2.46
H 1.23 -0.84 1.64
H -4.13 1.92 2.70
C -2.71 -1.14 2.42
H 2.28 -2.54 0.11
H -0.32 0.87 1.07
H 3.47 2.18 -4.46
H -1.99 2.57 1.64
O 3.66 1.75 -1.57

FC(F)(F)c1nnn(Cc2ccc3cc4c(cc3c2)CCCC4)n1, C17H15F3N4

Frequencies (harmonic, cm-1): 9, 11, 19, 38, 58, 88, 117, 123, 139, 178, 197, 244, 276, 280, 314, 323, 353, 374, 393, 415, 419, 430, 445, 457, 484, 514, 549, 572, 590, 600, 634, 670, 680, 707, 738, 758, 772, 787, 788, 795, 827, 832, 838, 873, 893, 898, 915, 938, 946, 963, 983, 988, 1000, 1039, 1076, 1087, 1106, 1132, 1156, 1160, 1173, 1186, 1198, 1204, 1207, 1218, 1227, 1255, 1261, 1264, 1282, 1290, 1300, 1335, 1351, 1362, 1370, 1378, 1383, 1389, 1401, 1410, 1430, 1449, 1465, 1478, 1482, 1484, 1498, 1507, 1511, 1546, 1572, 1615, 1654, 1686, 3016, 3018, 3025, 3031, 3075, 3076, 3087, 3089, 3091, 3152, 3154, 3157, 3167, 3171, 3188
Zero-point energy: 189.1 kcal/mol
Entropy at 298.15 K (vibrations below 60 cm^-1 counted as 60): 596.0 J/(mol K)
Rotational constants (GHz): 0.525, 0.090, 0.085

39
C17H15F3N4
H -4.02 1.84 0.72
H -1.76 1.24 1.49
C -0.85 0.48 -2.18
C 0.89 0.93 1.08
C 2.20 0.74 0.72
C -4.90 1.37 -1.20
C 0.19 0.57 -1.23
H -5.38 0.50 -3.13
H 2.91 1.14 2.71
H 3.57 0.30 -0.90
H -2.99 -0.17 -3.63
H -3.23 1.56 -3.45
C 2.53 0.46 -0.63
C 1.55 0.37 -1.58
H -4.73 2.39 -1.56
C -2.51 0.93 -0.48
F 4.41 -4.75 2.15
N 5.29 -2.07 1.74
H -0.60 0.27 -3.21
C 4.21 -2.45 2.44
C -3.95 1.07 -0.05
C -3.24 0.61 -2.90
C -4.64 0.39 -2.34
N 5.08 -0.82 1.42
C -2.17 0.66 -1.84
H -4.73 -0.63 -1.96
C 3.29 0.81 1.74
H -5.93 1.31 -0.86
C 4.05 -3.82 3.02
H -4.26 0.13 0.42
H 4.11 1.46 1.43
F 2.79 -4.04 3.38
F 4.81 -3.97 4.11
C -0.15 0.85 0.11
C -1.50 1.03 0.46
N 3.91 -0.50 1.95
H 0.63 1.14 2.11
H 1.80 0.16 -2.61
N 3.32 -1.49 2.59

CCN(c1ccn[nH]1)[C@H]1C[C@@H](N(O)/C=N/O)[C@H](C(C)C)O1, C13H23N5O3

Frequencies (harmonic, cm-1): 34, 47, 52, 74, 77, 78, 108, 114, 124, 135, 167, 183, 203, 208, 220, 238, 242, 257, 274, 277, 316, 336, 353, 366, 374, 388, 409, 461, 481, 500, 511, 536, 597, 616, 654, 691, 710, 716, 768, 802, 807, 830, 850, 863, 890, 892, 920, 933, 934, 941, 965, 972, 989, 995, 1008, 1034, 1037, 1048, 1057, 1092, 1110, 1129, 1139, 1142, 1154, 1168, 1185, 1191, 1220, 1226, 1245, 1264, 1270, 1291, 1313, 1319, 1333, 1337, 1355, 1359, 1363, 1372, 1384, 1387, 1406, 1411, 1425, 1426, 1440, 1463, 1468, 1486, 1494, 1498, 1502, 1504, 1509, 1511, 1517, 1519, 1523, 1608, 1687, 2975, 3011, 3016, 3034, 3034, 3038, 3041, 3079, 3104, 3108, 3110, 3116, 3121, 3121, 3130, 3130, 3133, 3205, 3249, 3267, 3539, 3620, 3839
Zero-point energy: 235.1 kcal/mol
Entropy at 298.15 K (vibrations below 60 cm^-1 counted as 60): 632.3 J/(mol K)
Rotational constants (GHz): 0.452, 0.246, 0.202

44
C13H23N5O3
H -3.11 3.92 -1.25
C 2.63 0.46 0.25
C -2.67 3.06 -0.75
H -2.43 0.20 -1.36
H 3.37 0.13 -0.50
H -0.81 1.91 -3.45
N 1.42 -0.38 0.17
C -1.70 2.28 -2.94
H -0.55 1.78 0.28
N 1.69 -3.60 1.70
H 2.52 0.75 2.38
H -0.98 -1.91 4.16
N 1.32 -2.31 1.60
H -0.83 -1.25 -2.17
H -0.63 -1.83 -0.52
H -3.42 2.27 -0.73
H -2.46 3.33 0.28
H -2.05 3.17 -3.46
C -0.76 1.45 -0.74
O -3.18 -1.07 0.51
H -2.98 -1.69 1.23
C 2.38 -2.72 -0.27
C -1.58 0.14 -0.69
N -2.18 -0.07 0.63
H -2.49 1.52 -3.04
H 1.42 -0.56 -1.94
H 2.83 -2.62 -1.24
H 4.10 1.09 1.68
C -1.41 2.61 -1.48
H 3.57 -0.58 1.90
H -0.68 3.42 -1.46
C -0.60 -0.95 -1.16
C -1.35 -0.29 1.69
O 0.46 1.11 -1.39
C 3.24 0.42 1.64
C 2.33 -3.85 0.56
H 2.73 -4.83 0.38
C 1.71 -1.74 0.44
H 2.33 1.47 -0.01
H -0.47 0.33 1.76
C 0.76 -0.24 -1.14
H 0.80 -1.89 2.36
O -0.65 -1.24 3.56
N -1.64 -1.21 2.54